# Deprotonation enthalpies of C=Cc1nc(S(C)(=O)=O)c[nH]1 (computed, isolated molecules, 298.15 K, machine-learned potential, ±0.02 eV)

{"ion_formed": "C=Cc1nc(S(C)(=O)=O)c[n-]1", "atom": "N", "deprotonation_enthalpy_ev": 14.194}
{"ion_formed": "C=Cc1nc(S([CH2-])(=O)=O)c[nH]1", "atom": "C", "deprotonation_enthalpy_ev": 15.942}